Effects of one substituent, calculated (gas phase, 298.15 K, from a machine-learned potential, ±0.5 kcal/mol):

Bond dissociation enthalpy

substituent,molecule,product,bond dissociation enthalpy (kcal/mol)
dimethylamino,CN(C)c1ccc2ccc(O)nc2c1,CN(C)c1[c]cc2ccc(O)nc2c1 + [H],111.3
carbamoyl,NC(=O)c1ccc2ccc(O)nc2c1,NC(=O)c1[c]cc2ccc(O)nc2c1 + [H],112.3
cyclopropyl,Oc1ccc2ccc(C3CC3)cc2n1,Oc1ccc2c[c]c(C3CC3)cc2n1 + [H],112.5
vinyl,C=Cc1ccc2ccc(O)nc2c1,C=Cc1[c]cc2ccc(O)nc2c1 + [H],112.7
phenyl,Oc1ccc2ccc(-c3ccccc3)cc2n1,Oc1ccc2c[c]c(-c3ccccc3)cc2n1 + [H],113.0
methyl,Cc1ccc2ccc(O)nc2c1,Cc1[c]cc2ccc(O)nc2c1 + [H],113.1
aminomethyl,NCc1ccc2ccc(O)nc2c1,NCc1[c]cc2ccc(O)nc2c1 + [H],113.1
benzyl,Oc1ccc2ccc(Cc3ccccc3)cc2n1,Oc1ccc2c[c]c(Cc3ccccc3)cc2n1 + [H],113.4
acetyl,CC(=O)c1ccc2ccc(O)nc2c1,CC(=O)c1[c]cc2ccc(O)nc2c1 + [H],113.4
mercapto,Oc1ccc2ccc(S)cc2n1,Oc1ccc2c[c]c(S)cc2n1 + [H],113.6
amino,Nc1ccc2ccc(O)nc2c1,Nc1[c]cc2ccc(O)nc2c1 + [H],113.7
hydroxymethyl,OCc1ccc2ccc(O)nc2c1,OCc1[c]cc2ccc(O)nc2c1 + [H],114.0
acetoxy,CC(=O)Oc1ccc2ccc(O)nc2c1,CC(=O)Oc1[c]cc2ccc(O)nc2c1 + [H],114.4
hydroxy,Oc1ccc2ccc(O)nc2c1,Oc1[c]cc2ccc(O)nc2c1 + [H],114.4
ethynyl,C#Cc1ccc2ccc(O)nc2c1,C#Cc1[c]cc2ccc(O)nc2c1 + [H],114.6
methoxycarbonyl,COC(=O)c1ccc2ccc(O)nc2c1,COC(=O)c1[c]cc2ccc(O)nc2c1 + [H],114.6
trifluoromethyl,Oc1ccc2ccc(C(F)(F)F)cc2n1,Oc1ccc2c[c]c(C(F)(F)F)cc2n1 + [H],114.7
chloro,Oc1ccc2ccc(Cl)cc2n1,Oc1ccc2c[c]c(Cl)cc2n1 + [H],115.1
cyano,N#Cc1ccc2ccc(O)nc2c1,N#Cc1[c]cc2ccc(O)nc2c1 + [H],115.2
nitro,O=[N+]([O-])c1ccc2ccc(O)nc2c1,O=[N+]([O-])c1[c]cc2ccc(O)nc2c1 + [H],116.1

Deprotonation enthalpy

substituent,molecule,product,deprotonation enthalpy (kcal/mol)
carbamoyl,C[Si](C)(C)CC(=O)CC(N)=O,C[Si](C)(C)[CH-]C(=O)CC(N)=O,344.8
cyanomethyl,C[Si](C)(C)CC(=O)CCC#N,C[Si](C)(C)[CH-]C(=O)CCC#N,347.2
hydroxymethyl,C[Si](C)(C)CC(=O)CCO,C[Si](C)(C)[CH-]C(=O)CCO,348.4
methoxycarbonyl,COC(=O)CC(=O)C[Si](C)(C)C,COC(=O)CC(=O)[CH-][Si](C)(C)C,351.8
2-thienyl,C[Si](C)(C)CC(=O)Cc1cccs1,C[Si](C)(C)[CH-]C(=O)Cc1cccs1,352.3
ethyl,CCCC(=O)C[Si](C)(C)C,CCCC(=O)[CH-][Si](C)(C)C,356.8
H,CC(=O)C[Si](C)(C)C,CC(=O)[CH-][Si](C)(C)C,357.7

Proton affinity

substituent,molecule,product,proton affinity (kcal/mol)
cyano,N#Cc1ccc(O)cn1,N#Cc1ccc(O)c[nH+]1,208.6
nitro,O=[N+]([O-])c1ccc(O)cn1,O=[N+]([O-])c1ccc(O)c[nH+]1,209.0
trifluoromethyl,Oc1ccc(C(F)(F)F)nc1,Oc1ccc(C(F)(F)F)[nH+]c1,212.1
chloro,Oc1ccc(Cl)nc1,Oc1ccc(Cl)[nH+]c1,215.7
bromo,Oc1ccc(Br)nc1,Oc1ccc(Br)[nH+]c1,217.1
formyl,O=Cc1ccc(O)cn1,O=Cc1ccc(O)c[nH+]1,217.8
hydroxy,Oc1ccc(O)nc1,Oc1ccc(O)[nH+]c1,218.1
mercapto,Oc1ccc(S)nc1,Oc1ccc(S)[nH+]c1,219.6
carbamoyl,NC(=O)c1ccc(O)cn1,NC(=O)c1ccc(O)c[nH+]1,220.1
acetyl,CC(=O)c1ccc(O)cn1,CC(=O)c1ccc(O)c[nH+]1,222.1
ethynyl,C#Cc1ccc(O)cn1,C#Cc1ccc(O)c[nH+]1,222.5
acetoxy,CC(=O)Oc1ccc(O)cn1,CC(=O)Oc1ccc(O)c[nH+]1,224.4
vinyl,C=Cc1ccc(O)cn1,C=Cc1ccc(O)c[nH+]1,224.7
ethyl,CCc1ccc(O)cn1,CCc1ccc(O)c[nH+]1,227.1
hydroxymethyl,OCc1ccc(O)cn1,OCc1ccc(O)c[nH+]1,227.6
isopropyl,CC(C)c1ccc(O)cn1,CC(C)c1ccc(O)c[nH+]1,228.2
cyclopropyl,Oc1ccc(C2CC2)nc1,Oc1ccc(C2CC2)[nH+]c1,228.2
phenyl,Oc1ccc(-c2ccccc2)nc1,Oc1ccc(-c2ccccc2)[nH+]c1,228.5
benzyl,Oc1ccc(Cc2ccccc2)nc1,Oc1ccc(Cc2ccccc2)[nH+]c1,231.6
dimethylamino,CN(C)c1ccc(O)cn1,CN(C)c1ccc(O)c[nH+]1,231.9